Conformers (calculated, gas phase, atoms numbered as in the SMILES, hydrogens last, from a machine-learned potential, ±0.1 kcal/mol)

C#CCC(C)(C)[C@H]1CCC[C@H](OC(F)(F)F)[C@H]2CO[C@@H](OC)N[C@H]21

conformer	shape	relative energy (kcal/mol)
1	C2-C3-C4-C5 -61°; C3-C4-C7-C8 68°; C10-C11-O12-C13 97°; C11-O12-C13-F14 -176°; O19-C20-O21-C22 -66°	0.00
2	C2-C3-C4-C5 60°; C3-C4-C7-C8 -51°; C10-C11-O12-C13 97°; C11-O12-C13-F14 -55°; O19-C20-O21-C22 -66°	0.56
3	C2-C3-C4-C5 64°; C3-C4-C7-C8 72°; C10-C11-O12-C13 97°; C11-O12-C13-F14 -56°; O19-C20-O21-C22 -67°	1.10
4	C2-C3-C4-C5 64°; C3-C4-C7-C8 82°; C10-C11-O12-C13 97°; C11-O12-C13-F14 -56°; O19-C20-O21-C22 -65°	1.92
5	C2-C3-C4-C5 -56°; C3-C4-C7-C8 67°; C10-C11-O12-C13 97°; C11-O12-C13-F14 65°; O19-C20-O21-C22 -68°	2.37

C#CCC(C)(C)[C@H]1CCC[C@H](OC(F)(F)F)[C@@H]2CO[C@@H](OC)N[C@@H]21

conformer	shape	relative energy (kcal/mol)
1	C2-C3-C4-C5 -69°; C3-C4-C7-C8 64°; C10-C11-O12-C13 98°; C11-O12-C13-F14 180°; O19-C20-O21-C22 -60°; C11 on C17 axial; O21 on C20 axial; C7 on C24 equatorial; hydrogen bond N23-H···O12 2.20 Å	0.00
2	C2-C3-C4-C5 63°; C3-C4-C7-C8 71°; C10-C11-O12-C13 96°; C11-O12-C13-F14 179°; O19-C20-O21-C22 -60°; C11 on C17 axial; O21 on C20 axial; C7 on C24 equatorial; hydrogen bond N23-H···O12 2.19 Å	0.84
3	C2-C3-C4-C5 180°; C3-C4-C7-C8 177°; C10-C11-O12-C13 94°; C11-O12-C13-F14 -178°; O19-C20-O21-C22 -61°	2.07
4	C2-C3-C4-C5 -68°; C3-C4-C7-C8 64°; C10-C11-O12-C13 92°; C11-O12-C13-F14 -59°; O19-C20-O21-C22 -61°	2.97
5	C2-C3-C4-C5 61°; C3-C4-C7-C8 -53°; C10-C11-O12-C13 101°; C11-O12-C13-F14 60°; O19-C20-O21-C22 -62°; C11 on C17 axial; O21 on C20 axial; C7 on C24 equatorial	3.84

CC(C)(C)[C@H](F)CS

conformer	shape	relative energy (kcal/mol)
1	C1-C2-C5-F6 -58°; C2-C5-C7-S8 -176°; C5-C7-S8-H21 -58°	0.00
2	C1-C2-C5-F6 -174°; C2-C5-C7-S8 -173°; C5-C7-S8-H21 75°	1.63
3	C1-C2-C5-F6 -176°; C2-C5-C7-S8 -180°; C5-C7-S8-H21 155°	1.99
4	C1-C2-C5-F6 57°; C2-C5-C7-S8 -92°; C5-C7-S8-H21 -72°	2.38
5	C1-C2-C5-F6 56°; C2-C5-C7-S8 -99°; C5-C7-S8-H21 73°	2.41

C[C@H]1[C@H]2C[C@@H](S)CC[C@H]2C[C@H]1N

conformer	shape	relative energy (kcal/mol)
1	C4-C5-S6-H21 60°; C10-C11-N12-H30 -175°; C2 on C3 equatorial; S6 on C5 equatorial; C10 on C9 axial	0.00
2	C4-C5-S6-H21 -180°; C10-C11-N12-H30 -58°; C2 on C3 equatorial; S6 on C5 equatorial; C10 on C9 axial	0.30
3	C4-C5-S6-H21 64°; C10-C11-N12-H30 63°; C2 on C3 equatorial; S6 on C5 equatorial; C10 on C9 axial	1.00
4	C4-C5-S6-H21 -57°; C10-C11-N12-H30 50°; C2 on C3 equatorial; S6 on C5 equatorial; C10 on C9 axial	1.78
5	C4-C5-S6-H21 178°; C10-C11-N12-H30 -66°; C2 on C3 equatorial; S6 on C5 equatorial; C10 on C9 axial	1.83

C[C@H]1[C@@H]2C[C@H](S)CC[C@@H]2C[C@H]1N

conformer	shape	relative energy (kcal/mol)
1	C4-C5-S6-H21 -61°; C10-C11-N12-H30 -66°; C2 on C3 equatorial; S6 on C5 equatorial; C10 on C9 axial	0.00
2	C4-C5-S6-H21 168°; C10-C11-N12-H30 -58°; C2 on C3 axial; S6 on C5 axial; C10 on C9 equatorial	0.06
3	C4-C5-S6-H21 -66°; C10-C11-N12-H30 -179°	0.78
4	C4-C5-S6-H21 166°; C10-C11-N12-H30 177°; C2 on C3 axial; S6 on C5 axial; C10 on C9 equatorial	0.89
5	C4-C5-S6-H21 -175°; C10-C11-N12-H30 -62°	0.97

C[C@H]1[C@@H]2C[C@@H](S)CC[C@H]2C[C@H]1N

conformer	shape	relative energy (kcal/mol)
1	C4-C5-S6-H21 64°; C10-C11-N12-H30 -172°; C2 on C3 equatorial; S6 on C5 axial; C10 on C9 equatorial	0.00
2	C4-C5-S6-H21 -172°; C10-C11-N12-H30 -172°; C2 on C3 equatorial; S6 on C5 axial; C10 on C9 equatorial	0.20
3	C4-C5-S6-H21 -60°; C10-C11-N12-H30 -63°; C2 on C3 equatorial; S6 on C5 axial; C10 on C9 equatorial	1.39
4	C4-C5-S6-H21 -174°; C10-C11-N12-H30 -57°	4.72
5	C4-C5-S6-H21 63°; C10-C11-N12-H30 -57°	4.76